Molecules in contact, computed (gas phase, best geometry found, against the relaxed molecules far apart, machine-learned potential, ±0.1 kcal/mol)

pair	interaction energy (kcal/mol)	closest contact
CC(=O)N(C)C with chlorobenzene (Clc1ccccc1)	-6.2	O···H 2.78 Å
N=CC1CC1 with acetaldehyde (CC=O)	-4.6	H···O 2.42 Å
hydrogen cyanide (C#N) with bromine (BrBr)	-3.6	N···Br 2.88 Å
C=C(C)[P@@H]C with acetonitrile (CC#N)	-4.5	H···N 2.68 Å
CSC(=O)CS with N-methylacetamide (CNC(C)=O)	-6.8	H···O 2.20 Å
OC=O with hydrogen peroxide (OO)	-12.2	H···O 1.77 Å